Reaction enthalpies from bond strengths, calculated (isolated molecules, 298.15 K, bond dissociation enthalpies in kJ/mol, ±2 kJ/mol)

ON=CCC1CCCC1 + ClCl (chlorine) -> ON=CCl + ClCC1CCCC1 (chloromethylcyclopentane); broken C-C in ON=CCC1CCCC1 406.2, Cl-Cl in ClCl (chlorine) 242.0; formed C-Cl in ON=CCl 375.8, C-Cl in ClCC1CCCC1 (chloromethylcyclopentane) 356.1; ΔH 648.2 - 731.9 = -83.7 kJ/mol

CC(=O)C(=O)CC=O + OO (hydrogen peroxide) -> CC(=O)C(=O)CO + O=CO (formic acid); broken C-C in CC(=O)C(=O)CC=O 314.5, O-O in OO (hydrogen peroxide) 209.5; formed C-O in CC(=O)C(=O)CO 365.9, C-O in O=CO (formic acid) 456.8; ΔH 524.0 - 822.7 = -298.7 kJ/mol

NC(=O)CC(N)(O)c1ccc(F)cc1 + ClCl (chlorine) -> NC(=O)C(Cl)C(N)(O)c1ccc(F)cc1 + Cl (hydrogen chloride); broken C-H in NC(=O)CC(N)(O)c1ccc(F)cc1 407.6, Cl-Cl in ClCl (chlorine) 242.0; formed C-Cl in NC(=O)C(Cl)C(N)(O)c1ccc(F)cc1 326.8, H-Cl in Cl (hydrogen chloride) 431.1; ΔH 649.6 - 757.9 = -108.3 kJ/mol